Reaction enthalpies from bond strengths, calculated (isolated molecules, 298.15 K, bond dissociation enthalpies in kcal/mol, ±0.5 kcal/mol):

CC(C)C1(C)OCCO1 + hydrogen ([H][H]) -> CC1OCCO1 + propane (CCC): ΔH -3.6 kcal/mol
  broken: C-C in CC(C)C1(C)OCCO1 84.1, H-H in hydrogen ([H][H]) 104.1
  formed: C-H in CC1OCCO1 93.4, C-H in propane (CCC) 98.4